# Heats of reaction (computed, gas phase, 298.15 K, ±0.9 kcal/mol)

reaction,type,heat of reaction (kcal/mol),ΔG (kcal/mol)
CC(C)(C)c1cccc2cc([N+](=O)[O-])[nH]c12 + chlorine (ClCl) -> CC(C)(CCl)c1cccc2cc([N+](=O)[O-])[nH]c12 + hydrogen chloride (Cl),chlorination of a saturated carbon,-27.6,-26.9
CC(C)(C)c1cccc2cc([N+](=O)[O-])[nH]c12 + nitric acid (O[N+](=O)[O-]) -> CC(C)(C)c1cccc2c([N+](=O)[O-])c([N+](=O)[O-])[nH]c12 + water (O),nitration of the aromatic ring with nitric acid,-19.3,-17.9
CC(C)(C)c1cccc2cc([N+](=O)[O-])[nH]c12 + methane (C) -> ethane (CC) + CC(C)c1cccc2cc([N+](=O)[O-])[nH]c12,exchange of groups with methane,3.5,1.7
CC(C)(C)c1cccc2cc([N+](=O)[O-])[nH]c12 + 3 hydrogen ([H][H]) -> CC(C)(C)c1cccc2cc(N)[nH]c12 + 2 water (O),reduction of the nitro group with hydrogen,-108.3,-105.4
CC(C)(C)c1cccc2cc([N+](=O)[O-])[nH]c12 + nitric acid (O[N+](=O)[O-]) -> CC(C)(C)c1ccc([N+](=O)[O-])c2cc([N+](=O)[O-])[nH]c12 + water (O),nitration of the aromatic ring with nitric acid,-29.5,-28.1
CC(C)(C)c1cccc2cc([N+](=O)[O-])[nH]c12 + chlorine (ClCl) -> CC(C)(C)c1c(Cl)ccc2cc([N+](=O)[O-])[nH]c12 + hydrogen chloride (Cl),chlorination of the aromatic ring,-22.5,-21.5
CC(C)(C)c1cccc2cc([N+](=O)[O-])[nH]c12 + chlorine (ClCl) -> CC(C)(C)c1ccc(Cl)c2cc([N+](=O)[O-])[nH]c12 + hydrogen chloride (Cl),chlorination of the aromatic ring,-29.5,-29.0
CC(C)(C)c1cccc2cc[nH]c12 + nitric acid (O[N+](=O)[O-]) -> CC(C)(C)c1c([N+](=O)[O-])ccc2cc[nH]c12 + water (O),nitration of the aromatic ring with nitric acid,-22.7,-21.2
CC(C)(C)c1cccc2cc[nH]c12 + chlorine (ClCl) -> CC(C)(C)c1ccc(Cl)c2cc[nH]c12 + hydrogen chloride (Cl),chlorination of the aromatic ring,-30.5,-30.0
CC(C)(C)c1cccc2cc[nH]c12 + chlorine (ClCl) -> CC(C)(C)c1c(Cl)ccc2cc[nH]c12 + hydrogen chloride (Cl),chlorination of the aromatic ring,-23.1,-22.3
CC(C)(C)c1cccc2cc[nH]c12 + nitric acid (O[N+](=O)[O-]) -> CC(C)(C)c1cc([N+](=O)[O-])cc2cc[nH]c12 + water (O),nitration of the aromatic ring with nitric acid,-33.2,-31.8
CC(C)(C)c1cccc2cc[nH]c12 + chlorine (ClCl) -> CC(C)(CCl)c1cccc2cc[nH]c12 + hydrogen chloride (Cl),chlorination of a saturated carbon,-28.5,-27.9
CC(C)(C)c1cccc2cc[nH]c12 + methane (C) -> isobutane (CC(C)C) + Cc1cccc2cc[nH]c12,exchange of groups with methane,1.5,-1.2
CC(C)c1cc2cccc(Br)c2[nH]1 + methane (C) -> ethane (CC) + CCc1cc2cccc(Br)c2[nH]1,exchange of groups with methane,3.3,2.1
CC(C)c1cc2cccc(Br)c2[nH]1 + hydrogen chloride (Cl) -> CC(C)c1cc2cccc(Cl)c2[nH]1 + hydrogen bromide (Br),exchange of bromine for chlorine,1.6,1.5
CC(C)c1cc2cccc(Br)c2[nH]1 + methane (C) -> propane (CCC) + Cc1cc2cccc(Br)c2[nH]1,exchange of groups with methane,3.0,0.9
CC(C)c1cc2cccc(Br)c2[nH]1 + nitric acid (O[N+](=O)[O-]) -> CC(C)c1cc2cc([N+](=O)[O-])cc(Br)c2[nH]1 + water (O),nitration of the aromatic ring with nitric acid,-32.3,-30.8
CC(C)c1cc2cccc(Br)c2[nH]1 + chlorine (ClCl) -> CC(CCl)c1cc2cccc(Br)c2[nH]1 + hydrogen chloride (Cl),chlorination of a saturated carbon,-29.6,-28.6
CC(C)c1cc2cccc(Br)c2[nH]1 + chlorine (ClCl) -> CC(C)c1cc2ccc(Cl)c(Br)c2[nH]1 + hydrogen chloride (Cl),chlorination of the aromatic ring,-28.4,-27.9
CC(C)c1cc2cccc(Br)c2[nH]1 + chlorine (ClCl) -> CC(C)c1[nH]c2c(Br)cccc2c1Cl + hydrogen chloride (Cl),chlorination of the aromatic ring,-28.9,-28.6
CC(C)c1cc2cccc(Br)c2[nH]1 + nitric acid (O[N+](=O)[O-]) -> CC(C)c1[nH]c2c(Br)cccc2c1[N+](=O)[O-] + water (O),nitration of the aromatic ring with nitric acid,-32.3,-30.3
CC(C)c1cc2cccc(C(=O)O)c2[nH]1 + nitric acid (O[N+](=O)[O-]) -> CC(C)c1[nH]c2c(C(=O)O)cccc2c1[N+](=O)[O-] + water (O),nitration of the aromatic ring with nitric acid,-31.8,-29.8
CC(C)c1cc2cccc(C(=O)O)c2[nH]1 + chlorine (ClCl) -> CC(C)c1cc2c(Cl)ccc(C(=O)O)c2[nH]1 + hydrogen chloride (Cl),chlorination of the aromatic ring,-30.4,-29.9
CC(C)c1cc2cccc(C(=O)O)c2[nH]1 + nitric acid (O[N+](=O)[O-]) -> CC(C)c1cc2cc([N+](=O)[O-])cc(C(=O)O)c2[nH]1 + water (O),nitration of the aromatic ring with nitric acid,-31.6,-30.1
CC(C)c1cc2cccc(C(=O)O)c2[nH]1 -> CC(C)c1cc2ccccc2[nH]1 + carbon dioxide (O=C=O),loss of carbon dioxide,1.4,-9.9
CC(C)c1cc2cccc(C(=O)O)c2[nH]1 + methane (C) -> Cc1cccc2cc(C(C)C)[nH]c12 + formic acid (O=CO),exchange of groups with methane,14.6,11.8
CC(C)c1cc2cccc(C(=O)O)c2[nH]1 + chlorine (ClCl) -> CC(CCl)c1cc2cccc(C(=O)O)c2[nH]1 + hydrogen chloride (Cl),chlorination of a saturated carbon,-28.3,-27.6
CC(C)c1cc2cccc(C(=O)O)c2[nH]1 + methane (C) -> ethane (CC) + CCc1cc2cccc(C(=O)O)c2[nH]1,exchange of groups with methane,4.1,2.9
CC(C)c1cc2cccc(C(=O)O)c2[nH]1 + chlorine (ClCl) -> CC(C)(Cl)c1cc2cccc(C(=O)O)c2[nH]1 + hydrogen chloride (Cl),chlorination of a saturated carbon,-31.8,-30.6
CC(C)c1cc2cccc(C(C)C)c2[nH]1 + chlorine (ClCl) -> CC(C)c1cc2ccc(Cl)c(C(C)C)c2[nH]1 + hydrogen chloride (Cl),chlorination of the aromatic ring,-29.2,-28.7
CC(C)c1cc2cccc(C(C)C)c2[nH]1 + methane (C) -> propane (CCC) + Cc1cc2cccc(C(C)C)c2[nH]1,exchange of groups with methane,3.9,1.6
CC(C)c1cc2cccc(C(C)C)c2[nH]1 + chlorine (ClCl) -> CC(C)c1cc2c(Cl)ccc(C(C)C)c2[nH]1 + hydrogen chloride (Cl),chlorination of the aromatic ring,-30.7,-30.3
CC(C)c1cc2cccc(C(C)C)c2[nH]1 + methane (C) -> propane (CCC) + Cc1cccc2cc(C(C)C)[nH]c12,exchange of groups with methane,2.9,0.6
CC(C)c1cc2cccc(C(C)C)c2[nH]1 + chlorine (ClCl) -> CC(C)c1cccc2cc(C(C)(C)Cl)[nH]c12 + hydrogen chloride (Cl),chlorination of a saturated carbon,-33.0,-31.9
CC(C)c1cc2cccc(C(C)C)c2[nH]1 + nitric acid (O[N+](=O)[O-]) -> CC(C)c1cc2ccc([N+](=O)[O-])c(C(C)C)c2[nH]1 + water (O),nitration of the aromatic ring with nitric acid,-29.1,-27.5
CC(C)c1cc2cccc(C(C)C)c2[nH]1 + chlorine (ClCl) -> CC(C)c1cccc2cc(C(C)CCl)[nH]c12 + hydrogen chloride (Cl),chlorination of a saturated carbon,-29.6,-28.6
CC(C)c1cc2cccc(C(C)C)c2[nH]1 + nitric acid (O[N+](=O)[O-]) -> CC(C)c1cc2cc([N+](=O)[O-])cc(C(C)C)c2[nH]1 + water (O),nitration of the aromatic ring with nitric acid,-34.0,-32.5
CC(C)c1cc2cccc(C(N)=O)c2[nH]1 + nitric acid (O[N+](=O)[O-]) -> CC(C)c1[nH]c2c(C(N)=O)cccc2c1[N+](=O)[O-] + water (O),nitration of the aromatic ring with nitric acid,-32.4,-30.5
CC(C)c1cc2cccc(C(N)=O)c2[nH]1 + chlorine (ClCl) -> CC(C)c1cc2ccc(Cl)c(C(N)=O)c2[nH]1 + hydrogen chloride (Cl),chlorination of the aromatic ring,-27.3,-26.6
CC(C)c1cc2cccc(C(N)=O)c2[nH]1 + chlorine (ClCl) -> CC(CCl)c1cc2cccc(C(N)=O)c2[nH]1 + hydrogen chloride (Cl),chlorination of a saturated carbon,-28.4,-27.8
CC(C)c1cc2cccc(C(N)=O)c2[nH]1 + chlorine (ClCl) -> CC(C)c1cc2cc(Cl)cc(C(N)=O)c2[nH]1 + hydrogen chloride (Cl),chlorination of the aromatic ring,-29.1,-28.7
CC(C)c1cc2cccc(C(N)=O)c2[nH]1 + chlorine (ClCl) -> CC(C)(Cl)c1cc2cccc(C(N)=O)c2[nH]1 + hydrogen chloride (Cl),chlorination of a saturated carbon,-31.8,-30.7
CC(C)c1cc2cccc(C(N)=O)c2[nH]1 + nitric acid (O[N+](=O)[O-]) -> CC(C)c1cc2c([N+](=O)[O-])ccc(C(N)=O)c2[nH]1 + water (O),nitration of the aromatic ring with nitric acid,-31.0,-29.4
CC(C)c1cc2cccc(C(N)=O)c2[nH]1 + methane (C) -> ethane (CC) + CCc1cc2cccc(C(N)=O)c2[nH]1,exchange of groups with methane,4.0,2.9
CC(C)c1cc2cccc(C(N)=O)c2[nH]1 + water (O) -> CC(C)c1cc2cccc(C(=O)O)c2[nH]1 + ammonia (N),hydrolysis of the C(=O)-N bond,0.5,0.8